# Isomers (computed, isolated molecules, 298.15 K)

## C14H15NO (±1.1 kJ/mol)

isomer                           ΔH relative to the lowest isomer listed (kJ/mol)
C=C/C=C(/C(=O)C1CC1)c1ccc(N)cc1  0
C=C/C=C(\C(=O)C1CC1)c1ccc(N)cc1  4

## C8H13NO (±1.9 kJ/mol)

isomer                           ΔH relative to the lowest isomer listed (kJ/mol)
CC(=O)[C@@H]1N[C@H]1C1CCC1       124
C=CC/C(=N\O)C1CCC1               238
CO[C@@H]1CCCC[C@H]1C#N           0
C1CC([C@@H]2N[C@H]2[C@H]2CO2)C1  255
C=CC[C@@H]1C[N@@]1CC(C)=O        148
C=CC[N@@]1C[C@@H]1CC(C)=O        144

## C10H10OS (±2 kJ/mol)

isomer                ΔH relative to the lowest isomer listed (kJ/mol)
O=C=C(Cc1cccs1)C1CC1  193
CCc1ccc2cc(S)oc2c1    21
Cc1sc(C)c2c(O)cccc12  0

## C12H16N4O (±1.1 kJ/mol)

isomer                                    ΔH relative to the lowest isomer listed (kJ/mol)
O=C(c1cnncn1)[C@@H]1C[C@@H]2CCNC[C@H]2C1  0
O=C(c1cnncn1)[C@@H]1C[C@H]2CCNC[C@@H]2C1  0
O=C(c1cnncn1)[C@@H]1C[C@H]2CCNC[C@H]2C1   2
O=C(c1cnncn1)[C@H]1C[C@H]2CCNC[C@H]2C1    1

## C6H10O2S (±0.8 kJ/mol)

isomer                        ΔH relative to the lowest isomer listed (kJ/mol)
S[C@@H]1CO[C@@H]2OCC[C@@H]21  4
S[C@@H]1CO[C@@H]2OCC[C@H]21   81
S[C@@H]1CO[C@H]2OCC[C@H]21    0
S[C@@H]1CO[C@H]2OCC[C@@H]21   82

## C13H24N6O2S (±1.3 kJ/mol)

isomer                                                      ΔH relative to the lowest isomer listed (kJ/mol)
N[C@@]1(Cc2nnc[nH]2)C[C@@H]2CCCN[C@@H]2C[C@H]1CS(N)(=O)=O   3
N[C@@]1(Cc2nnc[nH]2)C[C@@H]2CCCN[C@H]2C[C@@H]1CS(N)(=O)=O   0
N[C@@]1(Cc2nnc[nH]2)C[C@H]2CCCN[C@@H]2C[C@@H]1CS(N)(=O)=O   2
N[C@@]1(Cc2nnc[nH]2)C[C@@H]2CCCN[C@@H]2C[C@@H]1CS(N)(=O)=O  38

## C15H22N4O2 (±4 kJ/mol)

isomer                                               ΔH relative to the lowest isomer listed (kJ/mol)
CN(C)c1cccc(C=O)c1C(=O)N[C@@H]1CCCCNN1               99
NC(=O)[C@@H]1CCC[C@@]2(N)[C@@H]1O[C@@H]2CCCc1cnccn1  0
C#CC[C@@](CNC(C)=O)(COCC)n1nnc2c1CCC2                242

## C6H10N2O (±0.8 kJ/mol)

isomer                    ΔH relative to the lowest isomer listed (kJ/mol)
N#C[C@@H]1CCC[C@H](O)N1   0
N#C[C@@H]1CCC[C@@H](O)N1  0